Conformers, computed (isolated molecules, atoms numbered as in the SMILES, hydrogens last, ±0.4 kJ/mol)

**C#C/C=C(\C)C(C)=O**

conformer  shape             ΔE (kJ/mol)
1          C3-C4-C6-C7 0°    0.0
2          C3-C4-C6-C7 176°  6.1

**CC/C=C/[C@@H]1C[C@@H]1S**

conformer  shape                                                    ΔE (kJ/mol)
1          C1-C2-C3-C4 -118°; C3-C4-C5-C6 -148°; C6-C7-S8-H20 73°   0.0
2          C1-C2-C3-C4 0°; C3-C4-C5-C6 -148°; C6-C7-S8-H20 72°      0.1
3          C1-C2-C3-C4 -117°; C3-C4-C5-C6 -26°; C6-C7-S8-H20 -145°  3.0
4          C1-C2-C3-C4 120°; C3-C4-C5-C6 -26°; C6-C7-S8-H20 -143°   3.6
5          C1-C2-C3-C4 1°; C3-C4-C5-C6 -28°; C6-C7-S8-H20 -144°     4.0

**CC/C=C/[C@@H]1C[C@H]1S**

conformer  shape                                                   ΔE (kJ/mol)
1          C1-C2-C3-C4 -118°; C3-C4-C5-C6 -20°; C6-C7-S8-H20 146°  0.0
2          C1-C2-C3-C4 120°; C3-C4-C5-C6 -18°; C6-C7-S8-H20 145°   0.1
3          C1-C2-C3-C4 -119°; C3-C4-C5-C6 -22°; C6-C7-S8-H20 -72°  0.4
4          C1-C2-C3-C4 119°; C3-C4-C5-C6 -22°; C6-C7-S8-H20 -73°   0.5
5          C1-C2-C3-C4 122°; C3-C4-C5-C6 18°; C6-C7-S8-H20 -69°    3.4

**CC/C=C\[C@@H]1C[C@@H]1S**

conformer  shape                                                    ΔE (kJ/mol)
1          C1-C2-C3-C4 120°; C3-C4-C5-C6 -151°; C6-C7-S8-H20 -140°  0.0
2          C1-C2-C3-C4 120°; C3-C4-C5-C6 -150°; C6-C7-S8-H20 74°    2.2
3          C1-C2-C3-C4 123°; C3-C4-C5-C6 -68°; C6-C7-S8-H20 -146°   5.8
4          C1-C2-C3-C4 -119°; C3-C4-C5-C6 -78°; C6-C7-S8-H20 -148°  6.6
5          C1-C2-C3-C4 -112°; C3-C4-C5-C6 -79°; C6-C7-S8-H20 71°    8.8

**CC/C=C\[C@@H]1C[C@H]1S**

conformer  shape                                                   ΔE (kJ/mol)
1          C1-C2-C3-C4 -112°; C3-C4-C5-C6 147°; C6-C7-S8-H20 145°  0.0
2          C1-C2-C3-C4 -113°; C3-C4-C5-C6 141°; C6-C7-S8-H20 -74°  0.2
3          C1-C2-C3-C4 119°; C3-C4-C5-C6 152°; C6-C7-S8-H20 144°   0.8
4          C1-C2-C3-C4 118°; C3-C4-C5-C6 146°; C6-C7-S8-H20 -76°   1.3
5          C1-C2-C3-C4 -118°; C3-C4-C5-C6 -73°; C6-C7-S8-H20 -73°  2.6

**O=C1N[C@@H](O)[C@@H]1OC(F)(F)F**

conformer  shape                                                   ΔE (kJ/mol)
1          N3-C4-O5-H14 48°; C4-C6-O7-C8 90°; C6-O7-C8-F9 -58°     0.0
2          N3-C4-O5-H14 -164°; C4-C6-O7-C8 88°; C6-O7-C8-F9 -176°  1.0
3          N3-C4-O5-H14 48°; C4-C6-O7-C8 -39°; C6-O7-C8-F9 80°     8.2
4          N3-C4-O5-H14 48°; C4-C6-O7-C8 -78°; C6-O7-C8-F9 41°     9.0